Reaction energies, calculated (isolated molecules, 298.15 K, from a machine-learned potential, ±3 kJ/mol)

reaction,reaction enthalpy (kJ/mol)
CC(=O)Oc1cnccc1C(N)=O + water (O) ⇌ CC(=O)Oc1cnccc1C(=O)O + ammonia (N),7.0
CC(=O)Oc1cnccc1C(N)=O + chlorine (ClCl) ⇌ NC(=O)c1ccncc1OC(=O)CCl + hydrogen chloride (Cl),-96.6
CC(=O)Oc1cnccc1C(N)=O + chlorine (ClCl) ⇌ CC(=O)Oc1c(C(N)=O)ccnc1Cl + hydrogen chloride (Cl),-123.7
CC(=O)Oc1cnccc1C(N)=O + nitric acid (O[N+](=O)[O-]) ⇌ CC(=O)Oc1cnc([N+](=O)[O-])cc1C(N)=O + water (O),-117.7
CC(=O)Oc1cnccc1C(N)=O + methane (C) ⇌ ethane (CC) + NC(=O)c1ccncc1OC=O,46.7
CC(=O)Oc1cnccc1C(N)=O + nitric acid (O[N+](=O)[O-]) ⇌ CC(=O)Oc1cncc([N+](=O)[O-])c1C(N)=O + water (O),-99.7
CC(=O)Oc1cnccc1C(N)=O + water (O) ⇌ acetic acid (CC(=O)O) + NC(=O)c1ccncc1O,-36.4
CC(=O)Oc1cnccc1C(N)=O + chlorine (ClCl) ⇌ CC(=O)Oc1cncc(Cl)c1C(N)=O + hydrogen chloride (Cl),-109.8
NC(F)c1ncsn1 + chlorine (ClCl) ⇌ NC(F)c1nsc(Cl)n1 + hydrogen chloride (Cl),-110.0
NC(F)c1ncsn1 + chlorine (ClCl) ⇌ NC(F)(Cl)c1ncsn1 + hydrogen chloride (Cl),-115.3
NC(F)c1ncsn1 + nitric acid (O[N+](=O)[O-]) ⇌ NC(F)c1nsc([N+](=O)[O-])n1 + water (O),-84.6
CCC=CCC#N + hydrogen bromide (Br) ⇌ CCC(Br)CCC#N,-78.2
CCC=CCC#N + water (O) ⇌ CCC(O)CCC#N,-50.2
CCC=CCC#N + hydrogen chloride (Cl) ⇌ CCCC(Cl)CC#N,-62.3
CCC=CCC#N + hydrogen bromide (Br) ⇌ CCCC(Br)CC#N,-69.7
CCC=CCC#N + chlorine (ClCl) ⇌ CC(Cl)C=CCC#N + hydrogen chloride (Cl),-126.4
CCC=CCC#N + water (O) ⇌ CCC=CCC(N)=O,-73.3
CCC=CCC#N + bromine (BrBr) ⇌ CCC(Br)C(Br)CC#N,-117.1
CCC=CCC#N + hydrogen chloride (Cl) ⇌ CCC(Cl)CCC#N,-67.5
NCC1CCCOC1 + chlorine (ClCl) ⇌ NCC1COCCC1Cl + hydrogen chloride (Cl),-133.3
NCC1CCCOC1 + methane (C) ⇌ CC1CCCOC1 + methylamine (CN),17.2
NCC1CCCOC1 + chlorine (ClCl) ⇌ NCC1CCCOC1Cl + hydrogen chloride (Cl),-143.9